**Isomers, computed (isolated molecules, 298.15 K)**

C6H6BrNO2 (±0.02 eV)

isomer: relative enthalpy (eV)
CC(=O)Nc1ccc(Br)o1: 0.000
CC(=O)Cc1cc(Br)on1: 1.235

C15H15NO (±0.012 eV)

N#Cc1ccc([C@H]2CCC=C[C@@H]2[C@@H]2CO2)cc1: 0.000
N#Cc1ccc([C@H]2CCC=C[C@@H]2[C@H]2CO2)cc1: 0.030
N#Cc1ccc([C@H]2CCC=C[C@H]2[C@H]2CO2)cc1: 0.069
N#Cc1ccc([C@H]2CCC=C[C@H]2[C@@H]2CO2)cc1: 0.082

C15H23BrClF3 (±0.013 eV)

FC(F)(F)[C@H]1C[C@H](Cl)CC[C@@H]2CC[C@@H](Br)CCC[C@@H]2C1: 0.000
FC(F)(F)[C@H]1C[C@H](Cl)CC[C@@H]2CC[C@H](Br)CCC[C@H]2C1: 0.081
FC(F)(F)[C@H]1C[C@@H](Cl)CC[C@H]2CC[C@H](Br)CCC[C@H]2C1: 0.085
FC(F)(F)[C@H]1C[C@H](Cl)CC[C@H]2CC[C@@H](Br)CCC[C@@H]2C1: 0.157

C15H22F3NO2S (±0.014 eV)

O=C([C@H]1CCC[C@H]2CCC[C@H]21)N1CSC[C@@H](OC(F)(F)F)C1: 0.000
O=C([C@H]1CCC[C@H]2CCC[C@H]21)N1CSC[C@H](OC(F)(F)F)C1: 0.088
O=C([C@H]1CCC[C@H]2CCC[C@@H]21)N1CSC[C@H](OC(F)(F)F)C1: 0.178
O=C([C@H]1CCC[C@@H]2CCC[C@H]21)N1CSC[C@H](OC(F)(F)F)C1: 0.260

C13H15NO (±0.011 eV)

N#Cc1ccc([C@@H]2CC[C@H](O)CC2)cc1: 0.000
N#Cc1ccc([C@@H]2CC[C@@H](O)CC2)cc1: 0.000

C7H12N2OS (±0.009 eV)

C=C[C@H](N)S/C=C\NC(C)=O: 0.000
C=C[C@H](N)S/C=C/NC(C)=O: 0.179